Geometry (calculated, isolated molecules, Å, at the energy minimum)

23
C10H10N2O
C 0.7341 -0.6246 -0.7907
C -2.2928 -0.1712 0.3996
H 4.0986 -0.1938 -0.6497
C 2.7477 1.0549 -1.7540
H 0.0674 -2.4025 0.1986
C 2.0636 -0.8465 -0.4449
O -2.7969 -0.1833 -0.7063
H 2.3160 -1.6788 0.2002
H -1.0387 -1.8085 -1.0414
H 3.5259 1.7051 -2.1275
C 1.4195 1.2810 -2.1064
H -1.5836 0.7429 4.7889
H -3.7306 1.0413 1.1685
C 3.0692 -0.0114 -0.9243
N -1.1737 -0.8427 0.7590
C -2.4217 0.6441 2.6861
H -0.6161 0.6155 -1.9019
H 1.1661 2.1060 -2.7570
C 0.4176 0.4461 -1.6300
C -1.9632 0.6952 3.7999
N -2.8866 0.5626 1.4296
C -0.3610 -1.5057 -0.2467
H -0.7609 -0.6257 1.6505

Structure: C#CNC(=O)NCc1ccccc1

37
C14H20O3
H 4.3005 -1.0975 0.5936
H -1.5978 0.3721 -3.3188
C 2.6834 0.0540 -0.2619
H 0.6309 -0.5215 0.1990
C -2.9234 -0.8599 1.1382
C 2.4051 0.7252 -1.6253
H -2.9609 -2.7073 0.0645
C 2.7271 1.0975 0.8516
C -2.0664 1.0398 -0.0646
H -4.1130 -1.3887 4.1057
C 4.0423 -0.6351 -0.3599
H 2.9308 0.6113 1.8067
H 1.5127 -1.7097 -0.7612
H 4.8265 0.0803 -0.6117
H 1.7842 1.6352 0.9300
C -1.1961 0.8228 -2.4154
H 3.5168 1.8277 0.6674
H -1.3011 1.9036 -2.4600
H 1.8639 -1.5248 0.9615
H -2.7680 -0.2818 3.7559
C 1.6073 -0.9852 0.0490
C -1.8418 0.2565 -1.1888
H -1.7981 2.0871 -0.0874
H -1.9994 -1.7273 -2.0001
H -4.4053 0.0862 3.1592
C 1.0112 1.2803 -1.7131
C -2.7036 -1.6593 0.0133
H 2.5453 -0.0045 -2.4217
H 4.0327 -1.4143 -1.1232
O 0.2100 0.4826 -2.4456
O 0.6310 2.2921 -1.1761
H -2.7706 1.1307 1.9559
H 3.1054 1.5486 -1.7685
C -2.6086 0.4948 1.0995
C -3.6926 -0.7130 3.3690
O -3.4493 -1.4966 2.2170
C -2.1709 -1.1016 -1.1336

Structure: COc1ccc(COC(=O)CC(C)(C)C)cc1

21
C7H10O3S
S -1.6222 -1.0715 2.7386
H 0.4150 2.1244 0.3217
H -2.7689 -0.5367 -1.1025
C -3.1340 -1.4439 -0.6461
C 2.7972 2.1413 -1.6307
O 2.8094 0.7117 -1.5826
H 0.2785 1.2798 -1.2168
H -0.4651 -2.2309 1.0113
C 0.4633 0.0322 0.5043
C -2.5007 -2.0106 0.3771
O -0.8062 -0.3479 0.2669
H 2.8877 1.3688 0.4236
O 1.2069 -0.5420 1.2562
H -4.0325 -1.8893 -1.0455
H -0.3454 -1.0718 3.1390
C 2.2771 1.4278 -0.4685
H -2.8792 -2.9171 0.8310
H 3.7718 2.6078 -1.5797
C 0.8004 1.2843 -0.2617
H 2.1019 2.5665 -2.3440
C -1.2550 -1.4830 1.0086

Structure: C=C[C@H](S)OC(=O)C[C@@H]1CO1

21
C6H12O2S
H 1.4171 2.1543 -0.8072
H 1.1257 0.5981 1.8120
H -2.7253 -0.9307 1.9295
H 1.4430 0.5632 -2.9415
C -2.0095 -0.1706 1.6480
C -0.7141 -0.4580 1.5073
H 0.2605 -2.2559 0.8219
H -0.1762 1.5915 1.1637
H 0.6155 -1.8272 2.4843
H 1.2605 -0.5899 -0.4312
C 0.8720 0.4166 -0.2745
C 0.4534 0.1127 -2.9380
H -2.3820 0.8311 1.4835
H -0.1073 0.4062 -3.8215
O -0.4127 2.2222 -1.6145
O 1.8813 1.3380 -0.5441
H 0.5101 -0.9732 -2.8755
S -0.4577 0.7290 -1.5215
H -0.9592 -2.5172 2.0670
C -0.1757 -1.8409 1.7328
C 0.2805 0.6007 1.1196

Structure: C=C(C)C[C@H](O)[S@](C)=O

21
C6H12O2S
O -1.2628 -0.9116 -1.9753
C 2.0295 0.6649 0.9747
H 2.4437 0.8619 1.9539
C 1.2246 -0.3782 0.7608
H -1.6106 2.8371 -0.7867
S -1.7459 0.6659 0.0569
C -0.8341 -0.7727 -0.6585
H 0.0183 2.1740 -0.4895
C 0.8486 -1.3286 1.8595
H 0.9959 0.0969 -1.3210
H 1.3838 -1.0948 2.7769
H -2.2165 -0.7163 -1.9579
C -0.9681 1.9676 -0.8988
H -0.9205 1.6618 -1.9415
H -0.2208 -1.2850 2.0727
O -3.0958 0.4618 -0.5567
H 2.3043 1.3372 0.1727
C 0.6759 -0.6652 -0.6112
H -1.1944 -1.5982 -0.0347
H 1.0788 -2.3570 1.5752
H 1.0661 -1.6213 -0.9715

Structure: C=C(C)C[C@H](O)[S@@](C)=O

10
C3H5NO
H -0.3076 -0.7709 1.2016
H -1.5671 -1.4577 -0.5558
H 1.4173 0.4057 2.2015
C -1.1376 -0.7147 -1.2564
C -0.1397 0.1578 -0.6736
O -1.5078 -0.6799 -2.4133
H 0.3163 0.9113 -1.3018
C 0.1865 0.0024 0.6251
N 1.0629 0.7649 1.3365
H 1.6768 1.3810 0.8364

Structure: N/C=C/C=O